**Enthalpies of isomers, calculated (isolated molecules, 298.15 K)**

C12H16ClP (±1 kJ/mol)

isomer	relative enthalpy (kJ/mol)
CP(C)[C@H]1CC[C@@H]1c1ccc(Cl)cc1	0
CP(C)[C@H]1CC[C@H]1c1ccc(Cl)cc1	3

C2H6O2 (±0.9 kJ/mol)

isomer	relative enthalpy (kJ/mol)
CC(O)O	0
COCO	67
COOC	317

C18H18N2O2 (±4 kJ/mol)

isomer	relative enthalpy (kJ/mol)
C#CCC(=O)Nc1cccc2c(CC)cc(NC(C)=O)cc12	29
C#Cc1cccc(C(=O)NC[C@H](CCO)c2ccccn2)c1	126
CC(C)(CNC(=O)c1cccc2nocc12)c1ccccc1	97
C#Cc1cc(NC(=O)C2CC2)cc2cc(OC)cc(NC)c12	224
COC(=O)c1cccc2nn(CCCc3ccccc3)cc12	9
CC(=O)c1ccc([C@H](C)CNc2ccccc2)c2ocnc12	0

C9H17BN6O4 (±1.3 kJ/mol)

isomer	relative enthalpy (kJ/mol)
C=CN(N(B(O)O)c1nnon1)C(C)(C)CC/C=N/O	0
C=CN(N(B(O)O)c1nnon1)C(C)(C)CC/C=N\O	2